Computed geometry (isolated molecules, Å, at the energy minimum)

36
C16H16N2O2
N 2.6392 -0.6012 -1.2794
O 4.5130 3.7321 -0.5966
O 5.2500 2.3939 -2.2335
C 2.6234 1.7527 0.2084
C -1.3370 0.5016 0.3434
H -5.5074 -1.2958 1.3905
C 0.0589 -1.4682 1.1388
H 2.6346 2.6815 0.7644
H 1.0704 -2.2733 -0.5637
C 1.7474 0.7446 0.5369
C -2.5241 -0.3721 0.0484
H -3.5882 0.1882 1.8268
H 4.1605 0.2235 -2.3834
C 0.7733 0.8401 1.6840
C 3.5187 1.5890 -0.8547
H -1.6757 1.4927 0.6543
C 1.7898 -0.4260 -0.2591
H 5.8089 3.1715 -2.3497
C -2.5605 -1.1706 -1.0939
H -1.7326 -1.1327 -1.7908
C 4.4474 2.6784 -1.1832
H 1.2710 0.5416 2.6102
N 0.9067 -1.4347 -0.0346
C -0.4397 -0.0615 1.4539
C -4.6821 -1.2660 0.6930
H -5.5504 -2.7059 -0.6447
H -1.0232 -0.1199 2.3753
H -0.7480 0.6374 -0.5650
H 0.5983 -1.8597 2.0080
C 3.4824 0.3903 -1.5581
C -3.5985 -0.4309 0.9379
H -3.6571 -2.6178 -2.2366
H -0.7788 -2.1333 0.9352
C -3.6437 -2.0082 -1.3439
C -4.7070 -2.0587 -0.4504
H 0.4600 1.8776 1.8121

Structure: O=C(O)c1cnc2c(c1)C[C@@H](Cc1ccccc1)CN2